Reaction energies, computed (isolated molecules, 298.15 K, from a machine-learned potential, ±0.03 eV)

| reaction | type | heat of reaction (eV) | ΔG (eV) | log10 K |
| --- | --- | --- | --- | --- |
| OCC1CCN=N1 + ClCl (chlorine) ⇌ OCC1CC(Cl)N=N1 + Cl (hydrogen chloride) | chlorination of a saturated carbon | -1.239 | -1.214 | 20.5 |
| OCC1CCN=N1 + ClCl (chlorine) ⇌ OCC1N=NCC1Cl + Cl (hydrogen chloride) | chlorination of a saturated carbon | -1.251 | -1.221 | 20.6 |
| OOCC(F)F + C (methane) ⇌ CCOO + FCF | exchange of groups with methane | 0.252 | 0.179 | -3.0 |
| OOCC(F)F + ClCl (chlorine) ⇌ OOCC(F)(F)Cl + Cl (hydrogen chloride) | chlorination of a saturated carbon | -1.272 | -1.223 | 20.7 |
| FC(F)(F)COCOCCl + O (water) ⇌ OCOCOCC(F)(F)F + Cl (hydrogen chloride) | exchange of chlorine for hydroxyl | 0.021 | 0.040 | -0.7 |
| FC(F)(F)COCOCCl + ClCl (chlorine) ⇌ FC(F)(F)C(Cl)OCOCCl + Cl (hydrogen chloride) | chlorination of a saturated carbon | -1.089 | -1.055 | 17.8 |
| CC(C)(C)c1nsnc1NN + C (methane) ⇌ CC(C)C (isobutane) + Cc1nsnc1NN | exchange of groups with methane | 0.119 | 0.018 | -0.3 |
| CC(C)(C)c1nsnc1NN + ClCl (chlorine) ⇌ CC(C)(CCl)c1nsnc1NN + Cl (hydrogen chloride) | chlorination of a saturated carbon | -1.229 | -1.186 | 20.0 |
| CCc1ccnc(C(C)(C)C)c1 + C (methane) ⇌ CC (ethane) + Cc1ccnc(C(C)(C)C)c1 | exchange of groups with methane | 0.112 | 0.052 | -0.9 |
| CCc1ccnc(C(C)(C)C)c1 + ClCl (chlorine) ⇌ CCc1ccnc(C(C)(C)CCl)c1 + Cl (hydrogen chloride) | chlorination of a saturated carbon | -1.283 | -1.251 | 21.2 |
| COC(Br)(CCN)OC + Cl (hydrogen chloride) ⇌ COC(Cl)(CCN)OC + Br (hydrogen bromide) | exchange of bromine for chlorine | 0.071 | 0.070 | -1.2 |
| COC(Br)(CCN)OC + C (methane) ⇌ CCN (ethylamine) + COC(C)(Br)OC | exchange of groups with methane | 0.138 | 0.028 | -0.5 |
| CON1CCC([N+](=O)[O-])C1 + ClCl (chlorine) ⇌ CON1CC(Cl)C([N+](=O)[O-])C1 + Cl (hydrogen chloride) | chlorination of a saturated carbon | -1.190 | -1.146 | 19.4 |
| CON1CCC([N+](=O)[O-])C1 + ClCl (chlorine) ⇌ O=[N+]([O-])C1CCN(OCCl)C1 + Cl (hydrogen chloride) | chlorination of a saturated carbon | -1.318 | -1.279 | 21.6 |